Conformers, computed (isolated molecules, atoms numbered as in the SMILES, hydrogens last, ±0.004 eV)

Nc1ccc(/C=C\C=N\CF)cc1

| conformer | shape | relative energy (eV) |
| --- | --- | --- |
| 1 | H14-N1-C2-C3 -157°; C4-C5-C6-C7 144°; C6-C7-C8-N9 174°; C8-N9-C10-F11 1° | 0.000 |
| 2 | H14-N1-C2-C3 -156°; C4-C5-C6-C7 -38°; C6-C7-C8-N9 174°; C8-N9-C10-F11 0° | 0.002 |
| 3 | H14-N1-C2-C3 156°; C4-C5-C6-C7 39°; C6-C7-C8-N9 -175°; C8-N9-C10-F11 -134° | 0.125 |

O=C(CB(O)O)/N=C/CCl

| conformer | shape | relative energy (eV) |
| --- | --- | --- |
| 1 | O1-C2-C3-B4 -37°; C2-C3-B4-O5 22°; C3-B4-O5-H13 -2°; C3-B4-O6-H14 -178°; O1-C2-N7-C8 -63°; hydrogen bond O5-H···O1 1.94 Å | 0.000 |
| 2 | O1-C2-C3-B4 -119°; C2-C3-B4-O5 -35°; C3-B4-O5-H13 2°; C3-B4-O6-H14 178°; O1-C2-N7-C8 -43°; hydrogen bond O5-H···N7 2.01 Å | 0.009 |
| 3 | O1-C2-C3-B4 116°; C2-C3-B4-O5 38°; C3-B4-O5-H13 -3°; C3-B4-O6-H14 4°; O1-C2-N7-C8 42°; hydrogen bond O5-H···N7 2.02 Å | 0.119 |

O=C(CB(O)O)/N=C\CCl

| conformer | shape | relative energy (eV) |
| --- | --- | --- |
| 1 | O1-C2-C3-B4 -30°; C2-C3-B4-O5 18°; C3-B4-O5-H13 -2°; C3-B4-O6-H14 -178°; O1-C2-N7-C8 -73°; hydrogen bond O5-H···O1 1.92 Å | 0.000 |
| 2 | O1-C2-C3-B4 115°; C2-C3-B4-O5 -148°; C3-B4-O5-H13 -178°; C3-B4-O6-H14 -2°; O1-C2-N7-C8 54°; hydrogen bond O6-H···N7 2.03 Å | 0.011 |
| 3 | O1-C2-C3-B4 113°; C2-C3-B4-O5 -146°; C3-B4-O5-H13 3°; C3-B4-O6-H14 -3°; O1-C2-N7-C8 54°; hydrogen bond O6-H···N7 2.04 Å | 0.125 |

O=C(Nc1ccc2ccccc2c1)C1CCCC1

| conformer | shape | relative energy (eV) |
| --- | --- | --- |
| 1 | O1-C2-N3-C4 -3°; C2-N3-C4-C5 -178°; O1-C2-C14-C15 -39° | 0.000 |
| 2 | O1-C2-N3-C4 -3°; C2-N3-C4-C5 -176°; O1-C2-C14-C15 80° | 0.002 |
| 3 | O1-C2-N3-C4 3°; C2-N3-C4-C5 173°; O1-C2-C14-C15 16° | 0.018 |
| 4 | O1-C2-N3-C4 0°; C2-N3-C4-C5 5°; O1-C2-C14-C15 58° | 0.030 |

C[C@@H](O)c1cc(F)c(O)nc1SCC(F)(F)F

| conformer | shape | relative energy (eV) |
| --- | --- | --- |
| 1 | C1-C2-O3-H22 -169°; C1-C2-C4-C5 -91°; C6-C8-O9-H24 -179°; N10-C11-S12-C13 -20°; C11-S12-C13-C14 -86° | 0.000 |
| 2 | C1-C2-O3-H22 -172°; C1-C2-C4-C5 -89°; C6-C8-O9-H24 179°; N10-C11-S12-C13 7°; C11-S12-C13-C14 91° | 0.015 |
| 3 | C1-C2-O3-H22 -171°; C1-C2-C4-C5 -90°; C6-C8-O9-H24 0°; N10-C11-S12-C13 12°; C11-S12-C13-C14 92° | 0.054 |
| 4 | C1-C2-O3-H22 -58°; C1-C2-C4-C5 -100°; C6-C8-O9-H24 -1°; N10-C11-S12-C13 -21°; C11-S12-C13-C14 -89° | 0.061 |
| 5 | C1-C2-O3-H22 -171°; C1-C2-C4-C5 -90°; C6-C8-O9-H24 180°; N10-C11-S12-C13 -3°; C11-S12-C13-C14 -180° | 0.070 |

CC[C@@]1(NO)CON[C@@H](C(F)F)[C@@](Cl)(C(=O)N[C@@H]2CCCCN2)C1

| conformer | shape | relative energy (eV) |
| --- | --- | --- |
| 1 | C1-C2-C3-N4 46°; C2-C3-N4-O5 50°; C3-N4-O5-H31 124°; N8-C9-C10-F11 -71°; C9-C13-C15-O16 -110° | 0.000 |
| 2 | C1-C2-C3-N4 -47°; C2-C3-N4-O5 -64°; C3-N4-O5-H31 120°; N8-C9-C10-F11 172°; C9-C13-C15-O16 12°; N17 on C18 equatorial | 0.018 |
| 3 | C1-C2-C3-N4 60°; C2-C3-N4-O5 70°; C3-N4-O5-H31 -125°; N8-C9-C10-F11 -68°; C9-C13-C15-O16 -45°; N17 on C18 equatorial; hydrogen bond N23-H···O16 2.26 Å | 0.064 |
| 4 | C1-C2-C3-N4 -58°; C2-C3-N4-O5 -167°; C3-N4-O5-H31 -124°; N8-C9-C10-F11 -46°; C9-C13-C15-O16 107°; N17 on C18 equatorial | 0.129 |
| 5 | C1-C2-C3-N4 174°; C2-C3-N4-O5 -55°; C3-N4-O5-H31 -115°; N8-C9-C10-F11 -155°; C9-C13-C15-O16 86° | 0.200 |